Computed enthalpies of homolysis of C=CCOCC=CCO (isolated molecules, 298.15 K, from a machine-learned potential, ±0.5 kcal/mol)

bond	radicals formed	enthalpy of homolysis (kcal/mol)
C-O	allyl radical, [CH2]C=C + [O]CC=CCO	70.7
C-O	C=CC[O] + [CH2]C=CCO	70.7
C-H	C=CCOCC=C[CH]O + hydrogen atom, [H]	77.9
C-O	[CH2]C=CCOCC=C + hydroxyl radical, [OH]	79.3
C-H	C=CCO[CH]C=CCO + hydrogen atom, [H]	80.3
C-H	C=C[CH]OCC=CCO + hydrogen atom, [H]	81.3
C-C	vinyl radical, [CH]=C + [CH2]OCC=CCO	96.9
C-C	[CH2]OCC=C + [CH]=CCO	97.5
C-C	[CH]=CCOCC=C + [CH2]O	97.8
O-H	C=CCOCC=CC[O] + hydrogen atom, [H]	104.8
C-H	C=CCOCC=[C]CO + hydrogen atom, [H]	107.5
C-H	C=CCOC[C]=CCO + hydrogen atom, [H]	107.9
C-H	C=[C]COCC=CCO + hydrogen atom, [H]	109.2
C-H	[CH]=CCOCC=CCO + hydrogen atom, [H]	111.4